**Conformers, computed (isolated molecules, atoms numbered as in the SMILES, hydrogens last, machine-learned potential, ±0.1 kcal/mol)**

O=C(O)CCSC(=O)COc1ccccc1:

conformer	shape	energy above the lowest (kcal/mol)
1	O1-C2-O3-H17 0°; O1-C2-C4-C5 -3°; C2-C4-C5-S6 176°; C4-C5-S6-C7 78°; C5-S6-C7-O8 1°	0.00
2	O1-C2-O3-H17 1°; O1-C2-C4-C5 18°; C2-C4-C5-S6 68°; C4-C5-S6-C7 79°; C5-S6-C7-O8 0°	0.42
3	O1-C2-O3-H17 0°; O1-C2-C4-C5 -16°; C2-C4-C5-S6 -68°; C4-C5-S6-C7 -79°; C5-S6-C7-O8 -1°	0.47
4	O1-C2-O3-H17 0°; O1-C2-C4-C5 -137°; C2-C4-C5-S6 58°; C4-C5-S6-C7 76°; C5-S6-C7-O8 6°	2.42
5	O1-C2-O3-H17 0°; O1-C2-C4-C5 3°; C2-C4-C5-S6 -177°; C4-C5-S6-C7 -78°; C5-S6-C7-O8 1°	3.23

Nc1ccc([C@@H]2N[C@H]2CC(=O)O)cc1:

conformer	shape	energy above the lowest (kcal/mol)
1	H15-N1-C2-C3 26°; C4-C5-C6-N7 119°; N7-C8-C9-C10 39°; C8-C9-C10-O11 143°; C9-C10-O12-H24 10°; hydrogen bond O12-H···N7 1.76 Å	0.00
2	H15-N1-C2-C3 157°; C4-C5-C6-N7 39°; N7-C8-C9-C10 -86°; C8-C9-C10-O11 -13°; C9-C10-O12-H24 179°	0.16
3	H15-N1-C2-C3 -156°; C4-C5-C6-N7 119°; N7-C8-C9-C10 157°; C8-C9-C10-O11 6°; C9-C10-O12-H24 -179°	0.49
4	H15-N1-C2-C3 26°; C4-C5-C6-N7 120°; N7-C8-C9-C10 -62°; C8-C9-C10-O11 -132°; C9-C10-O12-H24 -7°; hydrogen bond O12-H···N7 1.87 Å	0.55
5	H15-N1-C2-C3 -157°; C4-C5-C6-N7 -71°; N7-C8-C9-C10 152°; C8-C9-C10-O11 -130°; C9-C10-O12-H24 179°	1.66

COc1cc(CN)on1:

conformer	shape	energy above the lowest (kcal/mol)
1	C1-O2-C3-C4 -180°; C4-C5-C6-N7 112°; C5-C6-N7-H16 -57°	0.00
2	C1-O2-C3-C4 -179°; C4-C5-C6-N7 -15°; C5-C6-N7-H16 -70°	0.48
3	C1-O2-C3-C4 -179°; C4-C5-C6-N7 -116°; C5-C6-N7-H16 -176°	1.15
4	C1-O2-C3-C4 -2°; C4-C5-C6-N7 115°; C5-C6-N7-H16 60°	3.98
5	C1-O2-C3-C4 2°; C4-C5-C6-N7 18°; C5-C6-N7-H16 -171°	4.22